Conformers (computed, isolated molecules, atoms numbered as in the SMILES, hydrogens last, ±0.1 kcal/mol)

**CS[C@]1(Cl)O[C@H](O)C[C@@H](S(=O)(=O)NCCCCO)O1**

| conformer | shape | relative energy (kcal/mol) |
| --- | --- | --- |
| 1 | C1-S2-C3-Cl4 -65°; O5-C6-O7-H24 68°; C8-C9-S10-O11 -51°; C9-S10-N13-C14 74°; S10-N13-C14-C15 155°; hydrogen bond N13-H···O18 1.85 Å | 0.00 |
| 2 | C1-S2-C3-Cl4 -67°; O5-C6-O7-H24 55°; C8-C9-S10-O11 -164°; C9-S10-N13-C14 -75°; S10-N13-C14-C15 107°; S2 on C3 axial; Cl4 on C3 equatorial; O7 on C6 axial; S10 on C9 equatorial; hydrogen bond N13-H···O18 1.92 Å | 1.00 |
| 3 | C1-S2-C3-Cl4 69°; O5-C6-O7-H24 64°; C8-C9-S10-O11 -75°; C9-S10-N13-C14 84°; S10-N13-C14-C15 -88°; S2 on C3 axial; Cl4 on C3 equatorial; O7 on C6 axial; S10 on C9 equatorial | 2.65 |
| 4 | C1-S2-C3-Cl4 -56°; O5-C6-O7-H24 70°; C8-C9-S10-O11 60°; C9-S10-N13-C14 62°; S10-N13-C14-C15 168° | 3.15 |
| 5 | C1-S2-C3-Cl4 -59°; O5-C6-O7-H24 69°; C8-C9-S10-O11 61°; C9-S10-N13-C14 -103°; S10-N13-C14-C15 177° | 3.16 |

**CS[C@@]1(Cl)O[C@@H](O)C[C@@H](S(=O)(=O)NCCCCO)O1**

| conformer | shape | relative energy (kcal/mol) |
| --- | --- | --- |
| 1 | C1-S2-C3-Cl4 64°; O5-C6-O7-H24 -68°; C8-C9-S10-O11 -53°; C9-S10-N13-C14 93°; S10-N13-C14-C15 -151°; S2 on C3 equatorial; Cl4 on C3 axial; O7 on C6 equatorial; S10 on C9 equatorial | 0.00 |
| 2 | C1-S2-C3-Cl4 65°; O5-C6-O7-H24 64°; C8-C9-S10-O11 -51°; C9-S10-N13-C14 106°; S10-N13-C14-C15 -163°; S2 on C3 equatorial; Cl4 on C3 axial; O7 on C6 equatorial; S10 on C9 equatorial | 0.25 |
| 3 | C1-S2-C3-Cl4 -70°; O5-C6-O7-H24 -71°; C8-C9-S10-O11 169°; C9-S10-N13-C14 78°; S10-N13-C14-C15 -104°; S2 on C3 equatorial; Cl4 on C3 axial; O7 on C6 equatorial; S10 on C9 equatorial; hydrogen bond O18-H···O7 2.25 Å | 1.08 |
| 4 | C1-S2-C3-Cl4 62°; O5-C6-O7-H24 64°; C8-C9-S10-O11 54°; C9-S10-N13-C14 -80°; S10-N13-C14-C15 -126°; hydrogen bond O7-H···O11 1.91 Å | 2.48 |
| 5 | C1-S2-C3-Cl4 -65°; O5-C6-O7-H24 -69°; C8-C9-S10-O11 -74°; C9-S10-N13-C14 -85°; S10-N13-C14-C15 -102°; S2 on C3 equatorial; Cl4 on C3 axial; O7 on C6 equatorial; S10 on C9 equatorial | 2.88 |

**CS[C@]1(F)[C@H](N)[C@H](C)C[C@@H]1[C@H](n1cc(Cl)nn1)C(C)(C)C**

| conformer | shape | relative energy (kcal/mol) |
| --- | --- | --- |
| 1 | C1-S2-C3-F4 26°; C3-C5-N6-H26 65°; C9-C10-C11-N12 -173°; C10-C11-N12-C13 116°; C10-C11-C18-C19 163° | 0.00 |
| 2 | C1-S2-C3-F4 31°; C3-C5-N6-H26 164°; C9-C10-C11-N12 -174°; C10-C11-N12-C13 115°; C10-C11-C18-C19 -81° | 0.53 |
| 3 | C1-S2-C3-F4 -19°; C3-C5-N6-H26 66°; C9-C10-C11-N12 -180°; C10-C11-N12-C13 -54°; C10-C11-C18-C19 -78° | 0.82 |
| 4 | C1-S2-C3-F4 61°; C3-C5-N6-H26 53°; C9-C10-C11-N12 -180°; C10-C11-N12-C13 -47°; C10-C11-C18-C19 -78° | 1.23 |
| 5 | C1-S2-C3-F4 48°; C3-C5-N6-H26 69°; C9-C10-C11-N12 -175°; C10-C11-N12-C13 -54°; C10-C11-C18-C19 43° | 3.48 |

**CS[C@]1(F)[C@H]([C@@H](n2cc(Cl)nn2)C(C)(C)C)C[C@@H](C)[C@H]1N**

| conformer | shape | relative energy (kcal/mol) |
| --- | --- | --- |
| 1 | C1-S2-C3-F4 -53°; C3-C5-C6-N7 54°; C5-C6-N7-C8 -117°; C5-C6-C13-C14 -43°; C18-C20-N21-H44 -72° | 0.00 |
| 2 | C1-S2-C3-F4 -58°; C3-C5-C6-N7 52°; C5-C6-N7-C8 54°; C5-C6-C13-C14 -44°; C18-C20-N21-H44 174° | 1.01 |
| 3 | C1-S2-C3-F4 29°; C3-C5-C6-N7 59°; C5-C6-N7-C8 51°; C5-C6-C13-C14 -165°; C18-C20-N21-H44 175° | 1.78 |
| 4 | C1-S2-C3-F4 -61°; C3-C5-C6-N7 51°; C5-C6-N7-C8 54°; C5-C6-C13-C14 78°; C18-C20-N21-H44 170° | 2.69 |
| 5 | C1-S2-C3-F4 -68°; C3-C5-C6-N7 62°; C5-C6-N7-C8 -126°; C5-C6-C13-C14 -44°; C18-C20-N21-H44 -53° | 2.81 |

**CS[C@]1(F)[C@@H](N)[C@H](C)C[C@H]1[C@H](n1cc(Cl)nn1)C(C)(C)C**

| conformer | shape | relative energy (kcal/mol) |
| --- | --- | --- |
| 1 | C1-S2-C3-F4 55°; C3-C5-N6-H26 65°; C9-C10-C11-N12 41°; C10-C11-N12-C13 111°; C10-C11-C18-C19 173° | 0.00 |
| 2 | C1-S2-C3-F4 -57°; C3-C5-N6-H26 52°; C9-C10-C11-N12 42°; C10-C11-N12-C13 107°; C10-C11-C18-C19 -71° | 0.55 |
| 3 | C1-S2-C3-F4 -20°; C3-C5-N6-H26 -62°; C9-C10-C11-N12 63°; C10-C11-N12-C13 -65°; C10-C11-C18-C19 67° | 2.90 |
| 4 | C1-S2-C3-F4 158°; C3-C5-N6-H26 172°; C9-C10-C11-N12 42°; C10-C11-N12-C13 110°; C10-C11-C18-C19 -70° | 3.18 |
| 5 | C1-S2-C3-F4 50°; C3-C5-N6-H26 180°; C9-C10-C11-N12 47°; C10-C11-N12-C13 -63°; C10-C11-C18-C19 -67° | 3.89 |

**CS[C@]1(F)[C@@H](N)[C@@H](C)C[C@H]1[C@@H](n1cc(Cl)nn1)C(C)(C)C**

| conformer | shape | relative energy (kcal/mol) |
| --- | --- | --- |
| 1 | C1-S2-C3-F4 -180°; C3-C5-N6-H26 -59°; C9-C10-C11-N12 175°; C10-C11-N12-C13 -123°; C10-C11-C18-C19 81° | 0.00 |
| 2 | C1-S2-C3-F4 54°; C3-C5-N6-H26 -62°; C9-C10-C11-N12 60°; C10-C11-N12-C13 76°; C10-C11-C18-C19 171° | 1.13 |
| 3 | C1-S2-C3-F4 66°; C3-C5-N6-H26 56°; C9-C10-C11-N12 178°; C10-C11-N12-C13 -122°; C10-C11-C18-C19 -162° | 1.30 |
| 4 | C1-S2-C3-F4 -14°; C3-C5-N6-H26 -60°; C9-C10-C11-N12 -176°; C10-C11-N12-C13 57°; C10-C11-C18-C19 -167° | 2.43 |
| 5 | C1-S2-C3-F4 -173°; C3-C5-N6-H26 -50°; C9-C10-C11-N12 -178°; C10-C11-N12-C13 -120°; C10-C11-C18-C19 79° | 2.67 |